Computed forces (±0.00018 hartree/bohr), one bond to hydrogen stretched or pressed. Atoms in the order of the SMILES, hydrogens last

molecule                                 bond    relaxed length (bohr)  length (bohr)  force on H, away from its neighbour (hartree/bohr)  energy above the relaxed shape (hartree)
CC(=O)/C=C/[C@@H](O)Cl                   C1–H11  2.051                  2.257          -0.0536                                             0.0061
C#CCC[C@@H](CC=O)c1ccc([N+](=O)[O-])cc1  C4–H21  2.059                  1.813          0.1235                                              0.0134